Distorted molecules, calculated positions (Å) and forces (eV/Å, ±0.009). Atoms in the order of the SMILES, hydrogens last

O=[N+]([O-])/N=C/C=C/c1ccco1

Energy above the relaxed shape: 0.48 eV

{"atoms": ["O", "N", "O", "N", "C", "C", "C", "C", "C", "C", "C", "O", "H", "H", "H", "H", "H", "H"],
 "positions": [[-3.01, -4.41, -1.19], [-2.63, -3.66, -0.33], [-3.09, -3.54, 0.79], [-1.47, -2.87, -0.71], [-1.39, -1.78, -0.04], [-0.31, -0.87, -0.3], [-0.23, 0.29, 0.39], [0.79, 1.28, 0.21], [1.0, 2.48, 0.83], [2.18, 3.04, 0.24], [2.51, 2.14, -0.61], [1.77, 1.06, -0.71], [-2.12, -1.54, 0.72], [0.42, -1.13, -1.05], [-0.98, 0.53, 1.13], [0.38, 2.91, 1.6], [2.65, 3.98, 0.47], [3.42, 2.11, -1.36]],
 "forces": [[0.0, 0.0, -0.01], [0.01, -0.01, 0.0], [0.0, 0.01, 0.0], [-0.01, 0.0, -0.01], [0.02, 0.0, -0.01], [0.0, -0.02, -0.01], [-0.03, 0.08, 0.07], [-0.89, -0.39, 0.47], [-0.61, -0.06, 0.45], [-1.55, 2.21, 2.67], [6.33, -1.35, -5.94], [-1.19, -0.5, 0.63], [0.0, 0.01, 0.0], [0.0, 0.0, 0.0], [0.0, -0.02, -0.01], [-0.05, -0.04, 0.02], [0.05, -0.13, -0.12], [-2.05, 0.21, 1.78]]}

N#Cc1ccc(CCO)s1

Energy above the relaxed shape: 3.22 eV

{"atoms": ["N", "C", "C", "C", "C", "C", "C", "C", "O", "S", "H", "H", "H", "H", "H", "H", "H"],
 "positions": [[0.41, 2.98, 3.79], [0.38, 2.27, 2.6], [0.35, 1.67, 1.58], [1.37, 1.53, 0.66], [0.98, 0.74, -0.45], [-0.32, 0.3, -0.37], [-1.04, -0.61, -1.32], [-0.9, -2.07, -0.9], [0.44, -2.51, -0.91], [-1.07, 0.84, 1.08], [2.34, 1.98, 0.8], [1.62, 0.52, -1.29], [-0.61, -0.49, -2.31], [-2.09, -0.35, -1.37], [-1.36, -2.22, 0.08], [-1.43, -2.7, -1.62], [0.92, -2.0, -0.26]],
 "forces": [[-0.25, -5.74, -9.66], [0.64, 13.77, 23.16], [-0.46, -7.11, -11.88], [0.43, -0.58, -1.29], [0.3, 0.18, 0.11], [-0.21, -0.1, 0.0], [0.0, 0.02, -0.03], [0.03, -0.02, 0.01], [-0.02, 0.01, -0.01], [-0.48, -0.45, -0.46], [-0.01, 0.02, 0.05], [0.0, -0.01, -0.01], [0.0, -0.01, -0.01], [0.01, 0.0, 0.01], [0.0, 0.0, 0.0], [0.0, 0.02, 0.01], [0.01, -0.01, 0.01]]}

O=C(/C=C\O)CCF

Energy above the relaxed shape: 4.63 eV

{"atoms": ["O", "C", "C", "C", "O", "C", "C", "F", "H", "H", "H", "H", "H", "H", "H"],
 "positions": [[-0.92, -0.79, 0.37], [0.13, -0.05, 0.06], [1.28, -0.4, 0.59], [1.47, -1.42, 1.42], [0.6, -2.33, 1.96], [-0.07, 0.95, -0.84], [-1.45, 1.35, -1.35], [-1.73, 2.26, -1.96], [2.18, 0.08, 0.29], [2.54, -1.73, 1.84], [-0.36, -2.05, 1.4], [0.25, 1.96, -0.27], [0.71, 1.06, -1.63], [-2.17, 1.48, -0.35], [-1.8, 0.32, -1.75]],
 "forces": [[1.98, 1.29, -0.3], [-7.84, -5.12, 1.3], [4.87, -0.63, 1.42], [1.87, -3.99, 3.52], [-2.24, 2.71, -3.31], [1.48, 9.16, -2.84], [-0.52, -17.38, 13.02], [-1.99, 14.75, -11.1], [0.71, 0.62, -0.17], [-2.22, 1.13, -1.2], [2.8, -0.2, 1.54], [-0.23, -1.84, -0.64], [-0.4, -0.73, 0.24], [1.87, -1.2, -1.36], [-0.13, 1.42, -0.12]]}

CC(=O)C[C@@H](F)COC(C)=O

Energy above the relaxed shape: 1.06 eV

{"atoms": ["C", "C", "O", "C", "C", "F", "C", "O", "C", "C", "O", "H", "H", "H", "H", "H", "H", "H", "H", "H", "H", "H"],
 "positions": [[-2.05, 1.72, 0.48], [-1.4, 0.61, -0.29], [-1.66, -0.56, -0.08], [-0.43, 1.03, -1.37], [0.59, -0.04, -1.73], [1.13, 0.28, -2.97], [1.76, -0.09, -0.76], [1.34, -0.03, 0.51], [1.03, -1.58, 0.9], [0.42, -1.67, 2.26], [1.26, -2.51, 0.17], [-2.43, 2.49, -0.2], [-1.29, 2.19, 1.11], [-2.85, 1.33, 1.1], [-1.02, 1.24, -2.26], [0.07, 1.96, -1.09], [0.11, -1.01, -1.81], [2.44, -0.89, -1.05], [2.27, 0.86, -0.76], [0.5, -2.69, 2.63], [-0.63, -1.4, 2.17], [0.9, -0.97, 2.95]],
 "forces": [[0.0, -0.02, 0.0], [0.13, 0.12, -0.07], [-0.03, -0.09, 0.05], [-0.03, -0.04, 0.05], [0.13, -0.01, -0.27], [-0.07, -0.05, -0.15], [0.8, 2.13, -2.2], [-1.69, -5.47, 3.74], [0.2, 1.0, -0.48], [0.15, 0.44, -0.12], [-0.06, 2.05, 0.7], [0.0, 0.0, 0.0], [0.0, -0.01, -0.01], [-0.01, 0.01, 0.01], [0.0, -0.01, -0.02], [0.01, -0.01, 0.01], [-0.06, 0.01, -0.04], [0.02, -0.21, 0.28], [0.48, 0.15, -1.32], [0.04, -0.03, -0.06], [-0.02, 0.03, -0.05], [-0.01, 0.01, -0.06]]}

O=[N+]([O-])c1cccc(S)c1

Energy above the relaxed shape: 2.30 eV

{"atoms": ["O", "N", "O", "C", "C", "C", "C", "C", "S", "C", "H", "H", "H", "H", "H"],
 "positions": [[-0.34, 3.29, -0.06], [0.52, 2.3, -0.47], [1.61, 2.49, -0.99], [0.02, 1.01, -0.16], [-1.09, 0.82, 0.33], [-1.55, -0.55, 0.77], [-0.83, -1.57, 0.48], [0.43, -1.31, -0.19], [1.51, -2.78, -0.27], [0.83, -0.09, -0.38], [-1.8, 1.67, 0.67], [-2.52, -0.57, 1.24], [-1.21, -2.62, 0.75], [2.55, -2.23, -0.93], [1.9, 0.12, -0.8]],
 "forces": [[3.63, -3.11, -1.87], [-2.27, 4.87, 1.32], [-1.33, -0.32, 0.55], [6.63, 0.61, -3.1], [-11.26, -0.89, 6.11], [-1.79, 5.8, -0.26], [1.94, -4.98, -0.93], [-0.63, -4.95, 1.87], [-0.63, 0.74, -0.22], [5.31, 2.55, -2.75], [1.55, -1.54, -1.03], [0.0, -0.19, 0.07], [1.06, 1.73, -0.59], [-0.17, 0.11, 0.04], [-2.01, -0.43, 0.79]]}

C=C/C=C(/Cl)C(=O)CC=C

Energy above the relaxed shape: 1.47 eV

{"atoms": ["C", "C", "C", "C", "Cl", "C", "O", "C", "C", "C", "H", "H", "H", "H", "H", "H", "H", "H", "H"],
 "positions": [[-1.0, 3.91, -0.05], [-0.55, 2.67, -0.13], [0.22, 2.02, 0.69], [0.77, 0.8, 0.83], [1.72, 0.24, 2.15], [0.38, -0.32, -0.22], [-0.06, 0.11, -1.29], [0.72, -1.72, 0.18], [0.2, -2.69, -0.85], [-0.55, -3.72, -0.6], [-0.63, 4.55, 0.68], [-1.65, 4.34, -0.79], [-0.93, 2.01, -1.04], [0.5, 2.63, 1.66], [0.35, -1.96, 1.2], [1.76, -1.82, 0.26], [0.45, -2.53, -1.88], [-0.92, -4.42, -1.33], [-0.86, -3.96, 0.5]],
 "forces": [[-0.12, 0.82, -0.33], [-5.0, -0.67, -7.43], [5.55, -0.96, 8.48], [-1.49, -2.21, -2.46], [-0.01, 0.61, 0.23], [0.97, 3.2, 0.32], [0.4, -1.81, 1.18], [-2.17, -1.06, -0.51], [0.81, 0.91, -0.42], [-1.58, -1.76, 3.14], [0.33, 0.82, 1.11], [-0.25, -0.06, -0.24], [0.67, 1.58, 1.77], [-0.45, -0.73, -1.75], [-0.05, 0.28, -0.68], [1.56, 0.19, -0.02], [0.27, 0.4, -0.14], [0.05, 0.04, -0.29], [0.5, 0.41, -1.95]]}